Bond lengths and angles, computed (gas phase, atoms numbered as in the SMILES, hydrogens last)

C=C[C@@H](N/C=C/c1cccs1)C(=O)O:

bond: length (Å)
- C1=C2: 1.331
- C2-C3: 1.504
- C3-N4: 1.445
- N4-C5: 1.402
- C5=C6: 1.342
- C6-C7: 1.452
- C7:C8: 1.372
- C8:C9: 1.421
- C9:C10: 1.363
- C10:S11: 1.716
- C3-C12: 1.537
- C12=O13: 1.198
- C12-O14: 1.335
- S11:C7: 1.727

angle: value (degrees)
- C1-C2-C3: 125.9
- C2-C3-N4: 112.5
- C2-C3-C12: 106.3
- N4-C3-C12: 110.9
- C3-N4-C5: 117.7
- N4-C5-C6: 125.7
- C5-C6-C7: 124.4
- C6-C7-C8: 126.2
- C6-C7-S11: 123.4
- C8-C7-S11: 110.4
- C7-C8-C9: 113.3
- C8-C9-C10: 112.4
- C9-C10-S11: 111.6
- C10-S11-C7: 92.3

C=C[C@@H](N/C=C\c1cccs1)C(=O)O:

bond: length (Å)
- C1=C2: 1.330
- C2-C3: 1.509
- C3-N4: 1.448
- N4-C5: 1.380
- C5=C6: 1.348
- C6-C7: 1.447
- C7:C8: 1.377
- C8:C9: 1.417
- C9:C10: 1.366
- C10:S11: 1.712
- C3-C12: 1.514
- C12=O13: 1.202
- C12-O14: 1.341
- S11:C7: 1.731

angle: value (degrees)
- C1-C2-C3: 123.3
- C2-C3-N4: 113.7
- C2-C3-C12: 108.6
- N4-C3-C12: 107.4
- C3-N4-C5: 118.1
- N4-C5-C6: 127.7
- C5-C6-C7: 128.7
- C6-C7-C8: 125.8
- C6-C7-S11: 124.4
- C8-C7-S11: 109.8
- C7-C8-C9: 113.5
- C8-C9-C10: 112.6
- C9-C10-S11: 111.4
- C10-S11-C7: 92.7

CP(C)OCOCCc1cc(F)cs1:

bond: length (Å)
- C1-P2: 1.826
- P2-C3: 1.823
- P2-O4: 1.666
- O4-C5: 1.406
- C5-O6: 1.396
- O6-C7: 1.417
- C7-C8: 1.518
- C8-C9: 1.496
- C9:C10: 1.367
- C10:C11: 1.416
- C11-F12: 1.337
- C11:C13: 1.360
- C13:S14: 1.713
- S14:C9: 1.721

angle: value (degrees)
- C1-P2-C3: 98.5
- C1-P2-O4: 100.7
- C3-P2-O4: 96.5
- P2-O4-C5: 116.2
- O4-C5-O6: 112.7
- C5-O6-C7: 113.0
- O6-C7-C8: 107.8
- C7-C8-C9: 112.7
- C8-C9-C10: 128.3
- C8-C9-S14: 120.5
- C10-C9-S14: 111.1
- C9-C10-C11: 111.3
- C10-C11-F12: 121.7
- C10-C11-C13: 115.1

CS[C@@H]1CCC[C@@H](C(C)C)C1(Cl)Cl:

bond: length (Å)
- C1-S2: 1.802
- S2-C3: 1.828
- C3-C4: 1.531
- C4-C5: 1.520
- C5-C6: 1.523
- C6-C7: 1.531
- C7-C8: 1.548
- C8-C9: 1.527
- C8-C10: 1.527
- C7-C11: 1.535
- C11-Cl12: 1.788
- C11-Cl13: 1.806
- C11-C3: 1.541

angle: value (degrees)
- C1-S2-C3: 109.7
- S2-C3-C4: 113.0
- S2-C3-C11: 117.7
- C4-C3-C11: 110.8
- C3-C4-C5: 112.2
- C4-C5-C6: 110.1
- C5-C6-C7: 112.4
- C6-C7-C8: 113.2
- C6-C7-C11: 110.9
- C8-C7-C11: 115.1
- C7-C8-C9: 115.1
- C7-C8-C10: 109.0
- C9-C8-C10: 109.4
- C7-C11-Cl12: 110.2

CS[C@@H]1CCC[C@H](C(C)C)C1(Cl)Cl:

bond: length (Å)
- C1-S2: 1.803
- S2-C3: 1.815
- C3-C4: 1.528
- C4-C5: 1.522
- C5-C6: 1.521
- C6-C7: 1.529
- C7-C8: 1.547
- C8-C9: 1.527
- C8-C10: 1.527
- C7-C11: 1.538
- C11-Cl12: 1.796
- C11-Cl13: 1.787
- C11-C3: 1.539

angle: value (degrees)
- C1-S2-C3: 100.7
- S2-C3-C4: 110.1
- S2-C3-C11: 113.7
- C4-C3-C11: 111.2
- C3-C4-C5: 111.2
- C4-C5-C6: 110.7
- C5-C6-C7: 111.7
- C6-C7-C8: 113.2
- C6-C7-C11: 110.6
- C8-C7-C11: 115.3
- C7-C8-C9: 114.9
- C7-C8-C10: 109.2
- C9-C8-C10: 109.4
- C7-C11-Cl12: 108.8

C[C@@H]1CSC[C@@]2(Oc3cocc3F)CNCC[C@@H]12:

bond: length (Å)
- C1-C2: 1.525
- C2-C3: 1.526
- C3-S4: 1.802
- S4-C5: 1.812
- C5-C6: 1.528
- C6-O7: 1.455
- O7-C8: 1.357
- C8:C9: 1.360
- C9:O10: 1.358
- O10:C11: 1.362
- C11:C12: 1.352
- C12-F13: 1.328
- C6-C14: 1.533
- C14-N15: 1.452
- N15-C16: 1.458
- C16-C17: 1.519
- C17-C18: 1.530
- C18-C2: 1.550
- C18-C6: 1.528
- C12:C8: 1.432

angle: value (degrees)
- C1-C2-C3: 109.6
- C1-C2-C18: 111.2
- C3-C2-C18: 114.0
- C2-C3-S4: 112.1
- C3-S4-C5: 98.5
- S4-C5-C6: 115.8
- C5-C6-O7: 111.9
- C5-C6-C14: 109.1
- C5-C6-C18: 114.7
- O7-C6-C14: 108.6
- O7-C6-C18: 103.5
- C14-C6-C18: 108.8
- C6-O7-C8: 118.1
- O7-C8-C9: 128.7